Calculated positions (Å), relaxed molecules. Atoms in no particular order

H1: at (2.998, -1.432, -1.251)
C2: at (-1.144, -0.514, 0.352)
H3: at (-3.719, 2.810, -0.523)
C4: at (-0.794, 2.207, 0.009)
C5: at (1.056, -0.728, 1.572)
H6: at (1.471, -3.384, -1.590)
C7: at (2.334, -0.875, 0.738)
C8: at (-2.982, 2.420, -1.226)
H9: at (1.038, 1.951, 1.088)
C10: at (-2.098, 0.234, -0.332)
H11: at (1.315, -0.256, 2.521)
H12: at (2.787, 0.108, 0.600)
C13: at (-0.001, 0.085, 0.875)
C14: at (0.158, 1.460, 0.691)
H15: at (-2.534, 3.270, -1.738)
C16: at (2.098, -1.494, -0.630)
H17: at (3.047, -1.486, 1.291)
H18: at (1.325, -0.954, -1.185)
H19: at (-1.291, -1.579, 0.481)
H20: at (-3.513, 1.820, -1.963)
C21: at (1.704, -2.942, -0.604)
H22: at (-0.646, 3.271, -0.120)
C23: at (-1.939, 1.606, -0.515)
H24: at (0.663, -1.717, 1.801)
O25: at (1.644, -3.623, 0.392)
H26: at (-2.978, -0.257, -0.730)

Bonds of each atom but hydrogen, with their lengths:
C2: C10 1.392, C13 1.392, H19 1.083
C4: C14 1.389, H22 1.082, C23 1.395
C5: C7 1.533, H11 1.091, C13 1.505, H24 1.089
C7: C5 1.533, H12 1.091, C16 1.520, H17 1.090
C8: H3 1.091, H15 1.089, H20 1.089, C23 1.502
C10: C2 1.392, C23 1.393, H26 1.083
C13: C2 1.392, C5 1.505, C14 1.396
C14: C4 1.389, H9 1.083, C13 1.396
C16: H1 1.095, C7 1.520, H18 1.094, C21 1.501
C21: H6 1.105, C16 1.501, O25 1.208
C23: C4 1.395, C8 1.502, C10 1.393
O25: C21 1.208

Double bond: C21=O25
Aromatic bonds: C2:C10, C2:C13, C4:C14, C4:C23, C10:C23, C13:C14

SMILES: Cc1ccc(CCCC=O)cc1

Atoms in the order of the SMILES: C8, C23, C4, C14, C13, C5, C7, C16, C21, O25, C2, C10

---

F1: at (-1.436, 1.281, -1.987)
H2: at (0.897, 2.692, 0.803)
C3: at (-0.621, -2.804, -0.385)
H4: at (-1.342, -1.114, -1.503)
H5: at (0.300, -2.931, -0.952)
C6: at (-0.159, -0.362, 0.089)
C7: at (-1.117, -1.369, -0.466)
F8: at (0.670, 1.694, -1.788)
H9: at (-2.067, -1.273, 0.068)
C10: at (-0.510, 1.794, -1.164)
H11: at (2.527, 0.979, 0.326)
C12: at (1.074, -0.581, 0.558)
C13: at (1.754, 0.671, 1.033)
C14: at (-0.503, 1.112, 0.186)
H15: at (0.213, 1.740, 2.112)
H16: at (-1.503, 1.274, 0.594)
H17: at (-0.424, -3.095, 0.646)
H18: at (1.553, -1.549, 0.575)
F19: at (-0.782, 3.102, -1.048)
C20: at (0.600, 1.687, 1.096)
H21: at (2.237, 0.544, 2.001)
H22: at (-1.361, -3.489, -0.794)

Bonds of each atom but hydrogen, with their lengths:
F1: C10 1.341
C3: H5 1.089, C7 1.520, H17 1.089, H22 1.088
C6: C7 1.497, C12 1.337, C14 1.517
C7: C3 1.520, H4 1.091, C6 1.497, H9 1.094
F8: C10 1.339
C10: F1 1.341, F8 1.339, C14 1.513, F19 1.341
C12: C6 1.337, C13 1.502, H18 1.080
C13: H11 1.092, C12 1.502, C20 1.539, H21 1.089
C14: C6 1.517, C10 1.513, H16 1.092, C20 1.541
F19: C10 1.341
C20: H2 1.088, C13 1.539, C14 1.541, H15 1.089

Double bond: C6=C12

SMILES: CCC1=CCC[C@H]1C(F)(F)F

Atoms in the order of the SMILES: C3, C7, C6, C12, C13, C20, C14, C10, F8, F19, F1

---

H1: at (0.781, -0.443, 1.802)
Cl2: at (1.679, -2.069, 0.361)
C3: at (0.383, -1.370, 1.390)
C4: at (-0.911, -0.212, -0.169)
H5: at (-1.866, -0.080, -0.674)
C6: at (0.126, 0.751, -0.536)
N7: at (-0.846, -1.182, 0.660)
H8: at (-1.135, 1.841, -1.825)
H9: at (0.598, 2.466, -1.681)
H10: at (1.118, 0.646, -0.121)
C11: at (-0.148, 1.741, -1.392)
H12: at (0.223, -2.089, 2.182)

Bonds of each atom but hydrogen, with their lengths:
Cl2: C3 1.796
C3: H1 1.090, Cl2 1.796, N7 1.442, H12 1.082
C4: H5 1.088, C6 1.462, N7 1.278
C6: C4 1.462, H10 1.080, C11 1.337
N7: C3 1.442, C4 1.278
C11: C6 1.337, H8 1.082, H9 1.080

Double bonds: C4=N7, C6=C11

SMILES: C=C/C=N\CCl

Atoms in the order of the SMILES: C11, C6, C4, N7, C3, Cl2

---

H1: at (-1.173, 1.750, 1.057)
Br2: at (1.805, 0.308, -3.187)
C3: at (-0.049, -0.054, 0.645)
Cl4: at (2.290, -1.626, -0.887)
H5: at (0.684, -0.670, 1.171)
H6: at (-0.985, -1.818, -0.236)
C7: at (1.079, -0.545, -1.598)
H8: at (-1.763, -1.236, 1.227)
H9: at (-0.097, 1.146, -1.141)
H10: at (1.472, 1.125, -0.343)
C11: at (0.615, 0.505, -0.614)
C12: at (-0.444, 1.105, 1.551)
C13: at (-1.260, -0.918, 0.314)
H14: at (0.421, 1.715, 1.813)
H15: at (0.277, -1.172, -1.962)
H16: at (-1.980, -0.357, -0.285)
H17: at (-0.893, 0.740, 2.475)

Bonds of each atom but hydrogen, with their lengths:
Br2: C7 1.944
C3: H5 1.092, C11 1.529, C12 1.523, C13 1.524
Cl4: C7 1.772
C7: Br2 1.944, Cl4 1.772, C11 1.512, H15 1.081
C11: C3 1.529, C7 1.512, H9 1.093, H10 1.092
C12: H1 1.092, C3 1.523, H14 1.090, H17 1.090
C13: C3 1.524, H6 1.090, H8 1.090, H16 1.092

SMILES: CC(C)C[C@H](Cl)Br

Atoms in the order of the SMILES: C13, C3, C12, C11, C7, Cl4, Br2

---

H1: at (-1.551, 1.831, -3.889)
O2: at (0.603, -3.228, 1.769)
C3: at (-0.340, 1.084, -2.295)
H4: at (0.915, -2.251, -0.092)
H5: at (-1.478, 0.178, 0.772)
H6: at (2.647, -3.137, 2.336)
H7: at (-3.656, 1.734, -2.584)
C8: at (-2.696, 0.962, -0.826)
H9: at (0.176, 2.168, 1.283)
H10: at (1.912, 2.206, 1.000)
O11: at (0.887, 0.209, -0.487)
H12: at (1.281, 1.589, 2.538)
H13: at (2.285, -4.134, 0.836)
C14: at (-1.500, 0.556, -0.240)
C15: at (1.062, 0.261, 0.887)
H16: at (0.589, 1.123, -2.845)
H17: at (1.483, -0.821, 2.616)
C18: at (1.998, -3.319, 1.489)
C19: at (1.268, -0.873, 1.557)
C20: at (-1.541, 1.477, -2.868)
C21: at (-0.327, 0.628, -0.981)
H22: at (-3.610, 0.908, -0.250)
C23: at (1.207, -2.211, 0.949)
C24: at (1.109, 1.635, 1.466)
C25: at (-2.723, 1.423, -2.136)

Bonds of each atom but hydrogen, with their lengths:
O2: C18 1.426, C23 1.439
C3: H16 1.080, C20 1.388, C21 1.391
C8: C14 1.392, H22 1.082, C25 1.389
O11: C15 1.386, C21 1.376
C14: H5 1.081, C8 1.392, C21 1.389
C15: O11 1.386, C19 1.333, C24 1.492
C18: O2 1.426, H6 1.082, H13 1.083, C23 1.465
C19: C15 1.333, H17 1.082, C23 1.471
C20: H1 1.081, C3 1.388, C25 1.391
C21: C3 1.391, O11 1.376, C14 1.389
C23: O2 1.439, H4 1.082, C18 1.465, C19 1.471
C24: H9 1.090, H10 1.090, H12 1.087, C15 1.492
C25: H7 1.081, C8 1.389, C20 1.391

Double bond: C15=C19
Aromatic bonds: C3:C20, C3:C21, C8:C14, C8:C25, C14:C21, C20:C25

SMILES: C/C(=C/[C@H]1CO1)Oc1ccccc1

Atoms in the order of the SMILES: C24, C15, C19, C23, C18, O2, O11, C21, C3, C20, C25, C8, C14

---

O1: at (-2.023, -1.621, 1.209)
H2: at (0.691, -0.527, -1.084)
H3: at (2.529, 0.954, -0.563)
H4: at (-2.157, 0.275, -1.010)
C5: at (0.447, 0.287, -0.394)
O6: at (1.172, -1.382, 2.633)
O7: at (-0.420, -2.423, -0.022)
H8: at (-1.925, 1.561, -2.209)
H9: at (-0.783, 0.392, 1.397)
H10: at (-1.125, -0.013, -2.432)
N11: at (-0.930, -1.558, 0.672)
O12: at (-0.327, 1.269, -1.008)
H13: at (1.497, 1.941, 0.502)
C14: at (1.097, -0.626, 1.719)
C15: at (-0.141, -0.314, 0.875)
O16: at (2.125, 0.118, 1.262)
C17: at (-1.444, 0.732, -1.701)
C18: at (1.716, 0.932, 0.154)

Bonds of each atom but hydrogen, with their lengths:
O1: N11 1.219
C5: H2 1.095, O12 1.393, C15 1.522, C18 1.525
O6: C14 1.189
O7: N11 1.221
N11: O1 1.219, O7 1.221, C15 1.487
O12: C5 1.393, C17 1.420
C14: O6 1.189, C15 1.530, O16 1.349
C15: C5 1.522, H9 1.088, N11 1.487, C14 1.530
O16: C14 1.349, C18 1.434
C17: H4 1.093, H8 1.085, H10 1.091, O12 1.420
C18: H3 1.084, C5 1.525, H13 1.090, O16 1.434

Double bonds: O1=N11, O6=C14

SMILES: CO[C@H]1COC(=O)[C@@H]1[N+](=O)[O-]

Atoms in the order of the SMILES: C17, O12, C5, C18, O16, C14, O6, C15, N11, O1, O7

---

H1: at (2.997, 1.368, -2.234)
H2: at (-0.664, 2.874, 2.266)
C3: at (1.043, -0.054, -0.935)
H4: at (1.390, -4.743, -1.508)
H5: at (-1.620, -0.621, -1.095)
H6: at (1.983, 0.212, -0.435)
C7: at (-0.094, 0.541, -0.134)
H8: at (1.483, -1.879, -1.780)
H9: at (2.077, 1.612, -3.818)
H10: at (1.315, -3.973, 1.203)
C11: at (1.433, -3.481, 0.247)
H12: at (-4.032, 3.484, 3.294)
C13: at (0.924, -2.250, 0.124)
C14: at (0.148, 1.520, 0.817)
C15: at (-2.459, 0.735, 0.329)
H16: at (2.702, -3.572, -1.496)
H17: at (0.176, 0.366, -2.913)
H18: at (-2.436, 2.825, 3.711)
C19: at (-0.892, 2.118, 1.531)
N20: at (0.889, -1.503, -1.055)
C21: at (2.108, -4.233, -0.860)
H22: at (2.783, -4.990, -0.465)
O23: at (-3.292, 2.229, 1.918)
C24: at (2.102, 1.202, -2.819)
C25: at (1.069, 0.527, -2.320)
C26: at (-1.417, 0.154, -0.369)
C27: at (-3.057, 3.214, 2.903)
H28: at (-3.484, 0.439, 0.157)
H29: at (1.167, 1.829, 1.015)
C30: at (-2.201, 1.722, 1.283)
H31: at (0.442, -1.768, 0.964)
H32: at (-2.580, 4.098, 2.475)

Bonds of each atom but hydrogen, with their lengths:
C3: H6 1.097, C7 1.513, N20 1.462, C25 1.502
C7: C3 1.513, C14 1.386, C26 1.398
C11: H10 1.082, C13 1.338, C21 1.499
C13: C11 1.338, N20 1.396, H31 1.082
C14: C7 1.386, C19 1.396, H29 1.083
C15: C26 1.382, H28 1.081, C30 1.397
C19: H2 1.079, C14 1.396, C30 1.390
N20: C3 1.462, H8 1.010, C13 1.396
C21: H4 1.093, C11 1.499, H16 1.093, H22 1.088
O23: C27 1.413, C30 1.360
C24: H1 1.082, H9 1.080, C25 1.331
C25: C3 1.502, H17 1.084, C24 1.331
C26: H5 1.081, C7 1.398, C15 1.382
C27: H12 1.085, H18 1.091, O23 1.413, H32 1.092
C30: C15 1.397, C19 1.390, O23 1.360

Double bonds: C11=C13, C24=C25
Aromatic bonds: C7:C14, C7:C26, C14:C19, C15:C26, C15:C30, C19:C30

SMILES: C=C[C@H](N/C=C\C)c1ccc(OC)cc1

Atoms in the order of the SMILES: C24, C25, C3, N20, C13, C11, C21, C7, C14, C19, C30, O23, C27, C15, C26

---

H1: at (-2.019, 0.652, -0.065)
H2: at (-0.401, 1.658, 1.874)
H3: at (1.538, 1.480, -0.471)
O4: at (0.142, 0.995, 1.430)
H5: at (2.590, 0.081, -0.877)
S6: at (0.331, -0.321, -1.384)
C7: at (1.754, 0.700, -1.192)
O8: at (0.687, -1.422, -2.228)
Cl9: at (-0.832, -1.070, 2.760)
H10: at (0.981, -1.351, 0.629)
C11: at (0.023, -1.018, 0.234)
C12: at (-0.680, -0.093, 1.225)
H13: at (-0.595, -1.891, 0.033)
N14: at (-2.000, 0.352, 0.905)
H15: at (-2.678, -0.382, 1.046)
H16: at (1.941, 1.114, -2.180)
O17: at (-0.782, 0.519, -1.738)

Bonds of each atom but hydrogen, with their lengths:
O4: H2 0.965, C12 1.379
S6: C7 1.762, O8 1.432, C11 1.788, O17 1.439
C7: H3 1.084, H5 1.087, S6 1.762, H16 1.087
O8: S6 1.432
Cl9: C12 1.826
C11: S6 1.788, H10 1.088, C12 1.527, H13 1.088
C12: O4 1.379, Cl9 1.826, C11 1.527, N14 1.429
N14: H1 1.016, C12 1.429, H15 1.009
O17: S6 1.439

Double bonds: S6=O8, S6=O17

SMILES: CS(=O)(=O)C[C@](N)(O)Cl

Atoms in the order of the SMILES: C7, S6, O17, O8, C11, C12, N14, O4, Cl9